Computed tautomeric equilibria (isolated molecules, 298.15 K, from a machine-learned potential, ±1.5 kJ/mol)

tautomer A	tautomer B	ΔH (A to B) (kJ/mol)	ΔG (A to B) (kJ/mol)	B at equilibrium (%)
CC(C)C=CO	CC(C)CC=O	-37.4	-36.7	>99
CC1CCC(CN=O)C1	CC1CCC(C=NO)C1	-65.6	-64.4	>99
C=C(O)C=C(O)CCl	CC(=O)CC(=O)CCl	-62.8	-66.9	>99
CC(=O)C=C(O)CCl	CC(=O)CC(=O)CCl	12.4	9.6	2
CC(=O)CC(O)=CCl	CC(=O)CC(=O)CCl	-30.1	-31.2	>99
C=C(O)CC(=O)CCl	CC(=O)CC(=O)CCl	-49.1	-51.9	>99
OCC=C(O)CC1CC1	O=C(CCO)CC1CC1	-41.6	-43.0	>99
OCCC(O)=CC1CC1	O=C(CCO)CC1CC1	-41.2	-41.8	>99
N=C(C=CCN)CO	NCC=CC(N)C=O	4.8	3.4	20
NCC=CC(N)=CO	NCC=CC(N)C=O	6.4	4.5	14
N#CC1=CC=CCC1=S	N#Cc1ccccc1S	-117.6	-116.1	>99
CCC1CCC1=CO	CCC1CCC1C=O	-42.2	-41.9	>99
NC1=NCC(=S)C=N1	Nc1ncc(S)cn1	-114.6	-115.3	>99
N=C1N=CC(=S)CN1	Nc1ncc(S)cn1	-133.2	-134.6	>99
N=c1ncc(S)c[nH]1	Nc1ncc(S)cn1	-72.1	-72.8	>99
O=C1C=CN=CC1S	Oc1ccncc1S	-103.0	-99.7	>99
O=C1CC=NCC1=S	Oc1ccncc1S	-134.8	-130.2	>99
O=C1C=CNCC1=S	Oc1ccncc1S	-110.7	-108.2	>99
OC1C=CN=CC1=S	Oc1ccncc1S	-151.1	-150.0	>99
N#CN=C(O)NCF	N#CNC(=O)NCF	-28.0	-30.5	>99
N#CNC(O)=NCF	N#CNC(=O)NCF	-73.3	-74.3	>99
[O-][N+](O)=C1CCN1	O=[N+]([O-])C1CCN1	-57.9	-55.6	>99
O=C(CO)C(O)=CO	O=CC(O)C(=O)CO	9.1	9.1	3
O=CC(O)C(O)=CO	O=CC(O)C(=O)CO	-28.5	-29.0	>99
O=CC(O)C(O)C=O	O=CC(O)C(=O)CO	-7.5	-8.5	97
OC=C(O)C(O)=CO	O=CC(O)C(=O)CO	-53.9	-56.3	>99